# Electron affinities of radicals (calculated, isolated molecules, 298.15 K, from a machine-learned potential, ±0.02 eV)

radical: anion, electron affinity (eV)
N#C[C]1CCC(Oc2ccccc2)C1=O: N#C[C-]1CCC(Oc2ccccc2)C1=O, 3.037
N#CC1CC[C](Oc2ccccc2)C1=O: N#CC1CC[C-](Oc2ccccc2)C1=O, 2.350
N#C[CH]C1CCC(Br)C1=O: N#C[CH-]C1CCC(Br)C1=O, 2.200
N#CC[C]1CCC(Br)C1=O: N#CC[C-]1CCC(Br)C1=O, 2.647
N#CCC1CC[C](Br)C1=O: N#CCC1CC[C-](Br)C1=O, 2.526
N#C[CH]C1CCC(C2CO2)C1=O: N#C[CH-]C1CCC(C2CO2)C1=O, 1.970
N#CC[C]1CCC(C2CO2)C1=O: N#CC[C-]1CCC(C2CO2)C1=O, 2.404
N#CCC1CC[C](C2CO2)C1=O: N#CCC1CC[C-](C2CO2)C1=O, 2.435
N#Cc1ccc([C]2CCCC2=O)cc1: N#Cc1ccc([C-]2CCCC2=O)cc1, 2.583
N#Cc1ccc(C2CC[CH]C2=O)cc1: N#Cc1ccc(C2CC[CH-]C2=O)cc1, 2.258
[NH]C(=O)C1CCC(C2CCC2)C1=O: [NH-]C(=O)C1CCC(C2CCC2)C1=O, 3.190
NC(=O)[C]1CCC(C2CCC2)C1=O: NC(=O)[C-]1CCC(C2CCC2)C1=O, 2.653
NC(=O)C1CC[C](C2CCC2)C1=O: NC(=O)C1CC[C-](C2CCC2)C1=O, 2.233
[NH]C(=O)C1CCCC1=O: [NH-]C(=O)C1CCCC1=O, 3.079
NC(=O)[C]1CCCC1=O: NC(=O)[C-]1CCCC1=O, 2.586
NC(=O)C1CC[CH]C1=O: NC(=O)C1CC[CH-]C1=O, 2.296
[NH]C1CCC(C(F)(F)F)C1=O: [NH-]C1CCC(C(F)(F)F)C1=O, 1.805
N[C]1CCC(C(F)(F)F)C1=O: N[C-]1CCC(C(F)(F)F)C1=O, 1.477
NC1CC[C](C(F)(F)F)C1=O: NC1CC[C-](C(F)(F)F)C1=O, 2.744
[NH]C1CCCC1=O: [NH-]C1CCCC1=O, 1.410
N[C]1CCCC1=O: N[C-]1CCCC1=O, 1.042
NC1CC[CH]C1=O: NC1CC[CH-]C1=O, 1.865